Computed vibrations of C[C@@H]1C[C@@](O)(/C=N/c2cc(F)cc([C@H](F)CO)n2)[C@H]2SCS[C@@H]12, C15H18F2N2O2S2 (gas phase, harmonic)

Harmonic vibrations (cm^-1): 15, 23, 30, 36, 46, 85, 90, 137, 148, 160, 171, 185, 196, 235, 244, 245, 255, 268, 290, 316, 321, 340, 361, 386, 400, 417, 430, 441, 472, 491, 522, 534, 554, 583, 615, 639, 662, 674, 710, 712, 736, 754, 762, 796, 822, 860, 877, 881, 884, 889, 911, 938, 941, 989, 1004, 1019, 1021, 1043, 1049, 1061, 1081, 1097, 1102, 1105, 1126, 1140, 1155, 1162, 1188, 1199, 1204, 1212, 1221, 1237, 1252, 1280, 1284, 1289, 1313, 1320, 1330, 1342, 1351, 1376, 1389, 1407, 1412, 1438, 1458, 1467, 1474, 1478, 1480, 1506, 1510, 1520, 1633, 1649, 1697, 3018, 3033, 3053, 3063, 3064, 3067, 3084, 3103, 3107, 3110, 3118, 3118, 3121, 3138, 3236, 3243, 3691, 3711
Zero-point energy: 201.1 kcal/mol
Entropy at 298.15 K (vibrations below 60 cm^-1 counted as 60): 641.6 J/(mol K)
Rotational constants (GHz): 0.403, 0.101, 0.094